Distorted molecules, calculated positions (Å) and forces (eV/Å, ±0.009). Atoms in the order of the SMILES, hydrogens last

CC(C)(C)BCC1CCC1

Energy above the relaxed shape: 5.408 eV

| atom | x (Å) | y (Å) | z (Å) | Fx (eV/Å) | Fy (eV/Å) | Fz (eV/Å) |
| --- | --- | --- | --- | --- | --- | --- |
| C1 | -2.550 | 0.797 | -0.794 | 8.049 | 11.587 | -1.933 |
| C2 | -1.743 | 1.061 | 0.484 | -1.767 | 4.806 | -3.722 |
| C3 | -2.729 | 1.045 | 1.511 | -0.676 | -0.403 | 5.729 |
| C4 | -1.233 | 2.601 | 0.375 | -1.935 | -1.394 | -6.693 |
| B5 | -0.573 | 0.273 | 0.718 | 3.314 | -3.230 | 1.010 |
| C6 | -0.056 | -0.858 | -0.216 | 4.617 | 1.274 | 0.490 |
| C7 | 1.442 | -1.406 | 0.140 | -0.899 | 2.690 | -2.288 |
| C8 | 2.646 | -0.534 | -0.130 | 2.162 | 1.209 | -3.278 |
| C9 | 3.617 | -1.772 | -0.585 | -7.018 | -0.343 | 5.990 |
| C10 | 2.092 | -2.311 | -0.828 | 1.676 | -5.216 | -1.192 |
| H11 | -2.732 | -0.045 | -0.928 | -4.024 | -13.574 | -1.318 |
| H12 | -3.264 | 1.489 | -1.121 | -1.213 | 0.953 | 0.230 |
| H13 | -1.725 | 0.811 | -1.804 | -1.899 | 0.512 | 2.568 |
| H14 | -2.224 | 1.316 | 2.583 | -1.296 | -0.245 | -2.306 |
| H15 | -3.116 | 0.006 | 1.725 | -0.158 | 1.137 | -0.527 |
| H16 | -3.485 | 1.788 | 1.242 | -0.378 | -0.422 | 0.615 |
| H17 | -2.098 | 3.330 | 0.151 | 1.106 | -1.347 | 0.327 |
| H18 | -0.444 | 2.753 | -0.514 | -1.894 | -0.571 | 1.414 |
| H19 | -0.710 | 2.943 | 1.114 | 2.624 | 1.646 | 5.014 |
| H20 | 0.025 | 0.315 | 1.759 | -0.145 | 0.513 | 0.138 |
| H21 | 0.092 | -0.499 | -1.231 | -0.657 | -0.298 | -0.412 |
| H22 | -0.544 | -1.756 | -0.130 | -2.144 | -1.923 | -0.314 |
| H23 | 1.537 | -1.772 | 1.115 | -0.190 | -0.671 | 1.516 |
| H24 | 2.633 | 0.082 | -1.155 | -0.635 | -0.949 | 2.341 |
| H25 | 3.048 | 0.044 | 0.631 | 0.545 | 1.508 | 1.405 |
| H26 | 4.200 | -1.672 | -1.354 | 3.198 | 0.622 | -4.179 |
| H27 | 4.042 | -2.278 | 0.302 | 0.016 | 0.328 | -0.650 |
| H28 | 1.927 | -2.204 | -1.924 | -0.577 | 0.225 | 0.924 |
| H29 | 1.949 | -3.435 | -0.546 | 0.199 | 1.579 | -0.903 |

CC(=O)Cc1cccc(/C=C\OC(F)(F)F)c1

Energy above the relaxed shape: 0.505 eV

| atom | x (Å) | y (Å) | z (Å) | Fx (eV/Å) | Fy (eV/Å) | Fz (eV/Å) |
| --- | --- | --- | --- | --- | --- | --- |
| C1 | -2.136 | -1.347 | -2.388 | -0.021 | 0.981 | -0.074 |
| C2 | -2.692 | 0.041 | -2.014 | 0.247 | 0.183 | -0.193 |
| O3 | -3.867 | 0.330 | -2.110 | 0.391 | -0.244 | 0.070 |
| C4 | -1.664 | 1.084 | -1.513 | -0.496 | -0.217 | 0.061 |
| C5 | -1.278 | 0.771 | -0.082 | -1.648 | 0.393 | -0.094 |
| C6 | -2.269 | 0.845 | 0.913 | -0.261 | 0.171 | 0.990 |
| C7 | -1.958 | 0.585 | 2.262 | 2.790 | -0.431 | -2.844 |
| C8 | -0.617 | 0.205 | 2.564 | -1.077 | 0.096 | 0.192 |
| C9 | 0.384 | 0.103 | 1.595 | -2.056 | 0.610 | -1.348 |
| C10 | 1.693 | -0.285 | 1.995 | 2.083 | -0.681 | 1.428 |
| C11 | 2.855 | -0.438 | 1.327 | -4.293 | 1.136 | -1.177 |
| O12 | 2.831 | -0.225 | -0.036 | 2.277 | -0.381 | -0.603 |
| C13 | 4.107 | -0.295 | -0.616 | -1.957 | -0.248 | -0.088 |
| F14 | 3.908 | -0.134 | -1.905 | 0.230 | 0.343 | -0.223 |
| F15 | 4.697 | -1.474 | -0.452 | -0.064 | 0.078 | 0.401 |
| F16 | 4.900 | 0.641 | -0.141 | 0.259 | 0.144 | 0.019 |
| C17 | -0.020 | 0.397 | 0.243 | 2.288 | -0.554 | 0.995 |
| H18 | -1.459 | -1.197 | -3.271 | -0.533 | -0.342 | 0.831 |
| H19 | -2.985 | -1.994 | -2.637 | 0.419 | 0.085 | 0.057 |
| H20 | -1.562 | -1.721 | -1.523 | -0.144 | -0.017 | -0.529 |
| H21 | -2.105 | 2.094 | -1.605 | 0.135 | -0.579 | 0.079 |
| H22 | -0.769 | 1.026 | -2.116 | 0.189 | 0.031 | -0.289 |
| H23 | -3.285 | 1.137 | 0.638 | 0.321 | -0.124 | 0.046 |
| H24 | -2.675 | 0.620 | 2.998 | -1.454 | 0.130 | 1.522 |
| H25 | -0.396 | -0.056 | 3.590 | 0.162 | 0.079 | 0.061 |
| H26 | 1.821 | -0.494 | 3.071 | -0.216 | 0.154 | -0.564 |
| H27 | 3.730 | -0.700 | 1.754 | 2.654 | -0.827 | 1.262 |
| H28 | 0.747 | 0.335 | -0.521 | -0.228 | 0.031 | 0.010 |

COC(=O)[C@H]1CC[C@H]1c1ccc(C)cc1

Energy above the relaxed shape: 5.745 eV

| atom | x (Å) | y (Å) | z (Å) | Fx (eV/Å) | Fy (eV/Å) | Fz (eV/Å) |
| --- | --- | --- | --- | --- | --- | --- |
| C1 | 2.958 | -0.574 | -0.167 | 3.589 | -6.553 | -1.714 |
| O2 | 2.365 | 0.367 | 0.524 | -2.103 | 4.283 | 0.654 |
| C3 | 1.869 | 1.357 | -0.293 | -2.086 | -0.457 | -0.079 |
| O4 | 1.913 | 1.281 | -1.509 | 0.492 | 0.480 | 1.390 |
| C5 | 0.921 | 2.296 | 0.502 | 2.847 | -1.935 | 2.042 |
| C6 | 0.488 | 3.473 | -0.304 | -4.524 | 0.115 | 9.524 |
| C7 | -0.711 | 2.833 | -0.697 | -5.612 | -3.470 | -2.801 |
| C8 | -0.520 | 1.719 | 0.515 | -1.400 | 2.378 | -2.899 |
| C9 | -0.927 | 0.340 | 0.240 | -0.333 | -2.349 | 2.489 |
| C10 | -0.967 | -0.332 | -0.981 | 2.324 | 2.982 | -0.015 |
| C11 | -0.962 | -1.682 | -1.038 | -2.303 | -4.148 | 2.762 |
| C12 | -1.307 | -2.433 | 0.256 | 0.818 | 1.900 | -3.916 |
| C13 | -1.617 | -3.903 | 0.074 | -0.111 | -0.380 | -0.815 |
| C14 | -1.397 | -1.652 | 1.489 | -3.104 | -17.463 | -1.398 |
| C15 | -1.202 | -0.482 | 1.452 | 2.288 | 16.766 | 1.872 |
| H16 | 3.883 | -0.243 | -0.780 | -1.640 | -0.298 | 0.806 |
| H17 | 2.258 | -1.246 | -0.873 | 1.337 | 1.731 | 1.490 |
| H18 | 3.388 | -1.302 | 0.673 | -0.814 | 1.195 | -1.962 |
| H19 | 1.326 | 2.344 | 1.582 | -0.338 | 0.446 | -1.770 |
| H20 | 0.998 | 3.831 | -0.951 | 6.832 | 3.987 | -7.952 |
| H21 | 0.191 | 4.363 | 0.359 | 0.652 | -1.223 | -0.477 |
| H22 | -1.750 | 3.452 | -0.667 | 2.430 | -1.530 | -0.284 |
| H23 | -0.615 | 2.223 | -1.777 | -0.352 | 1.856 | 2.798 |
| H24 | -1.082 | 2.128 | 1.341 | 0.178 | -0.056 | 0.554 |
| H25 | -0.599 | 0.250 | -1.842 | -0.694 | -0.365 | 0.183 |
| H26 | -0.978 | -2.222 | -2.026 | 0.227 | 0.471 | 1.322 |
| H27 | -2.716 | -4.105 | -0.068 | 0.974 | 0.388 | 0.056 |
| H28 | -1.334 | -4.448 | 0.966 | 0.183 | -0.342 | 0.084 |
| H29 | -1.076 | -4.346 | -0.850 | -0.817 | 0.788 | 1.609 |
| H30 | -1.755 | -2.367 | 2.314 | 0.800 | 1.773 | -0.618 |
| H31 | -1.264 | 0.093 | 2.537 | 0.263 | -0.972 | -2.935 |

CO[C@H]1C(=O)OC[C@H]1CCO

Energy above the relaxed shape: 2.711 eV

| atom | x (Å) | y (Å) | z (Å) | Fx (eV/Å) | Fy (eV/Å) | Fz (eV/Å) |
| --- | --- | --- | --- | --- | --- | --- |
| C1 | -2.266 | -0.983 | 1.106 | 0.145 | 2.288 | -2.711 |
| O2 | -0.931 | -0.782 | 0.432 | -5.055 | -6.250 | -2.715 |
| C3 | -0.263 | 0.261 | 0.691 | 0.392 | 6.491 | 4.736 |
| C4 | 0.137 | 0.049 | 2.197 | 4.383 | -0.652 | -0.484 |
| O5 | -0.396 | 0.088 | 3.242 | -1.438 | 0.457 | 0.644 |
| O6 | 1.525 | -0.435 | 2.200 | -1.833 | -0.132 | -1.583 |
| C7 | 1.956 | -0.607 | 0.781 | 2.108 | 5.167 | 2.991 |
| C8 | 1.037 | 0.375 | 0.023 | 2.500 | 0.526 | -2.318 |
| C9 | 1.044 | 0.017 | -1.526 | -1.384 | -1.711 | 3.274 |
| C10 | 0.126 | 0.870 | -2.271 | -0.848 | 2.878 | -1.579 |
| O11 | -1.303 | 1.022 | -1.985 | 1.213 | -4.418 | 2.608 |
| H12 | -2.830 | 0.012 | 0.929 | 0.794 | -1.527 | 0.596 |
| H13 | -2.027 | -1.140 | 2.117 | -0.315 | -0.368 | 1.256 |
| H14 | -2.852 | -1.784 | 0.588 | 1.100 | 0.546 | 0.515 |
| H15 | -0.861 | 1.270 | 0.713 | 0.739 | -1.575 | -0.540 |
| H16 | 3.101 | -0.179 | 0.901 | -2.778 | -1.668 | -1.088 |
| H17 | 1.785 | -1.562 | 0.437 | 0.210 | -2.320 | -0.458 |
| H18 | 1.393 | 1.428 | 0.133 | -0.193 | -0.804 | 0.176 |
| H19 | 0.583 | -0.971 | -1.462 | 0.416 | -0.539 | -0.556 |
| H20 | 2.058 | -0.068 | -1.916 | -0.240 | 0.305 | -0.121 |
| H21 | 0.528 | 1.854 | -2.222 | 0.190 | 1.214 | 0.215 |
| H22 | 0.095 | 0.699 | -3.303 | 0.600 | -0.922 | -1.649 |
| H23 | -1.407 | 0.070 | -1.539 | -0.701 | 3.013 | -1.206 |